**Conformers of CC(C)(C)c1cccc(/C=C\CC2CC2)c1, calculated (gas phase, atoms numbered as in the SMILES, hydrogens last, machine-learned potential, ±0.004 eV)**

| conformer | shape | relative energy (eV) |
| --- | --- | --- |
| 1 | C1-C2-C5-C6 -179°; C8-C9-C10-C11 -140°; C10-C11-C12-C13 -109°; C11-C12-C13-C14 -155° | 0.000 |
| 2 | C1-C2-C5-C6 4°; C8-C9-C10-C11 -140°; C10-C11-C12-C13 135°; C11-C12-C13-C14 83° | 0.005 |
| 3 | C1-C2-C5-C6 1°; C8-C9-C10-C11 -144°; C10-C11-C12-C13 139°; C11-C12-C13-C14 -152° | 0.008 |
| 4 | C1-C2-C5-C6 -179°; C8-C9-C10-C11 -40°; C10-C11-C12-C13 -133°; C11-C12-C13-C14 -152° | 0.019 |
| 5 | C1-C2-C5-C6 -59°; C8-C9-C10-C11 -41°; C10-C11-C12-C13 -133°; C11-C12-C13-C14 83° | 0.023 |